Conformers, calculated (isolated molecules, atoms numbered as in the SMILES, hydrogens last, machine-learned potential, ±0.1 kcal/mol)

COc1ccc(N2C[C@H]2C#N)cc1:

{"conformer": "1", "shape": "C1-O2-C3-C4 -180°; C5-C6-N7-C8 48°", "energy_above_the_lowest_kcal_per_mol": 0.00}
{"conformer": "2", "shape": "C1-O2-C3-C4 -1°; C5-C6-N7-C8 45°", "energy_above_the_lowest_kcal_per_mol": 0.06}
{"conformer": "3", "shape": "C1-O2-C3-C4 0°; C5-C6-N7-C8 -148°", "energy_above_the_lowest_kcal_per_mol": 2.02}
{"conformer": "4", "shape": "C1-O2-C3-C4 -180°; C5-C6-N7-C8 -149°", "energy_above_the_lowest_kcal_per_mol": 2.22}

COC(=O)N1CC[C@H](C(C)C)CC[C@H](P(C)C)[C@@H]1O[C@@H](C)CN:

{"conformer": "1", "shape": "C1-O2-C3-O4 0°; O2-C3-N5-C6 6°; C7-C8-C9-C10 -175°; C13-C14-P15-C16 -38°; C14-C18-O19-C20 154°", "energy_above_the_lowest_kcal_per_mol": 0.00}
{"conformer": "2", "shape": "C1-O2-C3-O4 2°; O2-C3-N5-C6 -178°; C7-C8-C9-C10 66°; C13-C14-P15-C16 -39°; C14-C18-O19-C20 133°", "energy_above_the_lowest_kcal_per_mol": 0.22}
{"conformer": "3", "shape": "C1-O2-C3-O4 -1°; O2-C3-N5-C6 2°; C7-C8-C9-C10 -67°; C13-C14-P15-C16 64°; C14-C18-O19-C20 156°", "energy_above_the_lowest_kcal_per_mol": 0.78}
{"conformer": "4", "shape": "C1-O2-C3-O4 0°; O2-C3-N5-C6 3°; C7-C8-C9-C10 73°; C13-C14-P15-C16 84°; C14-C18-O19-C20 168°", "energy_above_the_lowest_kcal_per_mol": 2.83}
{"conformer": "5", "shape": "C1-O2-C3-O4 1°; O2-C3-N5-C6 -8°; C7-C8-C9-C10 -66°; C13-C14-P15-C16 -48°; C14-C18-O19-C20 164°", "energy_above_the_lowest_kcal_per_mol": 5.34}

CC(=O)NCC[C@H](C)Cc1ccccc1:

{"conformer": "1", "shape": "C1-C2-N4-C5 179°; C2-N4-C5-C6 -100°; N4-C5-C6-C7 64°; C5-C6-C7-C8 -168°; C6-C7-C9-C10 -172°", "energy_above_the_lowest_kcal_per_mol": 0.00}
{"conformer": "2", "shape": "C1-C2-N4-C5 -178°; C2-N4-C5-C6 101°; N4-C5-C6-C7 -66°; C5-C6-C7-C8 -73°; C6-C7-C9-C10 -65°", "energy_above_the_lowest_kcal_per_mol": 0.81}
{"conformer": "3", "shape": "C1-C2-N4-C5 -176°; C2-N4-C5-C6 75°; N4-C5-C6-C7 53°; C5-C6-C7-C8 179°; C6-C7-C9-C10 -83°", "energy_above_the_lowest_kcal_per_mol": 0.89}
{"conformer": "4", "shape": "C1-C2-N4-C5 -177°; C2-N4-C5-C6 80°; N4-C5-C6-C7 -173°; C5-C6-C7-C8 -62°; C6-C7-C9-C10 -173°", "energy_above_the_lowest_kcal_per_mol": 2.08}
{"conformer": "5", "shape": "C1-C2-N4-C5 -177°; C2-N4-C5-C6 -155°; N4-C5-C6-C7 -174°; C5-C6-C7-C8 -63°; C6-C7-C9-C10 -61°", "energy_above_the_lowest_kcal_per_mol": 2.43}

O/N=C/S[C@H]1S[C@@H]2NCN[C@@]12OC(F)(F)F:

{"conformer": "1", "shape": "H17-O1-N2-C3 179°; N2-C3-S4-C5 1°; C3-S4-C5-S6 73°; N10-C11-O12-C13 87°; C11-O12-C13-F14 90°", "energy_above_the_lowest_kcal_per_mol": 0.00}
{"conformer": "2", "shape": "H17-O1-N2-C3 178°; N2-C3-S4-C5 146°; C3-S4-C5-S6 65°; N10-C11-O12-C13 87°; C11-O12-C13-F14 -152°", "energy_above_the_lowest_kcal_per_mol": 2.78}
{"conformer": "3", "shape": "H17-O1-N2-C3 177°; N2-C3-S4-C5 2°; C3-S4-C5-S6 -175°; N10-C11-O12-C13 77°; C11-O12-C13-F14 -167°", "energy_above_the_lowest_kcal_per_mol": 2.82}
{"conformer": "4", "shape": "H17-O1-N2-C3 180°; N2-C3-S4-C5 -177°; C3-S4-C5-S6 -170°; N10-C11-O12-C13 86°; C11-O12-C13-F14 91°", "energy_above_the_lowest_kcal_per_mol": 3.06}
{"conformer": "5", "shape": "H17-O1-N2-C3 178°; N2-C3-S4-C5 1°; C3-S4-C5-S6 -176°; N10-C11-O12-C13 -167°; C11-O12-C13-F14 -176°", "energy_above_the_lowest_kcal_per_mol": 4.84}

C(=N/[C@H]1CC[C@H]2CC[C@H]2C1)/c1ccccc1:

{"conformer": "1", "shape": "C1-N2-C3-C4 133°; N2-C1-C11-C12 -139°", "energy_above_the_lowest_kcal_per_mol": 0.00}
{"conformer": "2", "shape": "C1-N2-C3-C4 110°; N2-C1-C11-C12 -45°", "energy_above_the_lowest_kcal_per_mol": 0.05}
{"conformer": "3", "shape": "C1-N2-C3-C4 133°; N2-C1-C11-C12 -141°", "energy_above_the_lowest_kcal_per_mol": 1.17}

C(=N/[C@H]1CC[C@@H]2CC[C@H]2C1)/c1ccccc1:

{"conformer": "1", "shape": "C1-N2-C3-C4 126°; N2-C1-C11-C12 -136°; N2 on C3 equatorial; C7 on C6 equatorial; C8 on C9 equatorial", "energy_above_the_lowest_kcal_per_mol": 0.00}
{"conformer": "2", "shape": "C1-N2-C3-C4 124°; N2-C1-C11-C12 -132°; N2 on C3 equatorial; C7 on C6 equatorial; C8 on C9 equatorial", "energy_above_the_lowest_kcal_per_mol": 0.04}
{"conformer": "3", "shape": "C1-N2-C3-C4 111°; N2-C1-C11-C12 -46°; N2 on C3 equatorial; C7 on C6 equatorial; C8 on C9 equatorial", "energy_above_the_lowest_kcal_per_mol": 0.09}
{"conformer": "4", "shape": "C1-N2-C3-C4 134°; N2-C1-C11-C12 -139°", "energy_above_the_lowest_kcal_per_mol": 4.22}
{"conformer": "5", "shape": "C1-N2-C3-C4 -92°; N2-C1-C11-C12 76°; N2 on C3 equatorial; C7 on C6 equatorial; C8 on C9 equatorial", "energy_above_the_lowest_kcal_per_mol": 5.37}